Electron affinities of radicals, calculated (gas phase, 298.15 K, ±2 kJ/mol)

radical: anion | electron affinity (kJ/mol)
Cc1ccc(CSSC[CH]C#N)cc1: Cc1ccc(CSSC[CH-]C#N)cc1 | 206.3
Cc1ccc(CSSCB([O])O)cc1: Cc1ccc(CSSCB([O-])O)cc1 | 313.6